Computed heats of reaction (gas phase, 298.15 K, from a machine-learned potential, ±3 kJ/mol)

{"reaction": "C=Cc1cccnc1S(C)(=O)=O + C=CC=C (1,3-butadiene) -> CS(=O)(=O)c1ncccc1C1CC=CCC1", "reaction_enthalpy_kj_per_mol": -164.3}
{"reaction": "C=Cc1cccnc1S(C)(=O)=O + Br (hydrogen bromide) -> CC(Br)c1cccnc1S(C)(=O)=O", "reaction_enthalpy_kj_per_mol": -72.0}
{"reaction": "C=Cc1cccnc1S(C)(=O)=O + ClCl (chlorine) -> C=Cc1ccc(Cl)nc1S(C)(=O)=O + Cl (hydrogen chloride)", "reaction_enthalpy_kj_per_mol": -125.1}
{"reaction": "C=Cc1cccnc1S(C)(=O)=O + O (water) -> CS(=O)(=O)c1ncccc1CCO", "reaction_enthalpy_kj_per_mol": -39.9}